**Computed enthalpies of homolysis (isolated molecules, 298.15 K, from a machine-learned potential, ±0.5 kcal/mol)**

NCC1CNC1=O

bond: radicals formed | enthalpy of homolysis (kcal/mol)
C-N: [NH2] (amino radical) + [CH2]C1CNC1=O | 86.5
C-C: [CH2]N + O=C1[CH]CN1 | 85.0
N-H: [NH]CC1CNC1=O + [H] (hydrogen atom) | 100.9
C-H: N[CH]C1CNC1=O + [H] (hydrogen atom) | 91.6
C-H: NC[C]1CNC1=O + [H] (hydrogen atom) | 99.6
C-H: NCC1[CH]NC1=O + [H] (hydrogen atom) | 98.6
N-H: NCC1C[N]C1=O + [H] (hydrogen atom) | 108.0

C=CCC(Br)C[Si](C)(C)C

C-C: [CH]=C (vinyl radical) + [CH2]C(Br)C[Si](C)(C)C | 97.7
C-C: [CH2]C=C (allyl radical) + C[Si](C)(C)C[CH]Br | 72.2
C-Br: C=CC[CH]C[Si](C)(C)C + [Br] (bromine atom) | 69.5
C-C: C=CC[CH]Br + [CH2][Si](C)(C)C | 87.0
C-Si: [CH2]C(Br)CC=C + C[Si](C)C | 88.5
C-Si: C=CCC(Br)C[Si](C)C + [CH3] (methyl radical) | 92.5
C-H: [CH]=CCC(Br)C[Si](C)(C)C + [H] (hydrogen atom) | 111.3
C-H: C=[C]CC(Br)C[Si](C)(C)C + [H] (hydrogen atom) | 108.0
C-H: C=C[CH]C(Br)C[Si](C)(C)C + [H] (hydrogen atom) | 84.1
C-H: C=CC[C](Br)C[Si](C)(C)C + [H] (hydrogen atom) | 95.0
C-H: C=CCC(Br)[CH][Si](C)(C)C + [H] (hydrogen atom) | 94.9
C-H: [CH2][Si](C)(C)CC(Br)CC=C + [H] (hydrogen atom) | 101.2

O=Cc1nc(NC(=O)C2COCC3CCCCC32)n[nH]1

C-C: [CH]=O (formyl radical) + O=C(Nc1n[c][nH]n1)C1COCC2CCCCC21 | 104.3
C-N: O=Cc1n[c]n[nH]1 + [NH]C(=O)C1COCC2CCCCC21 | 117.4
C-N: [NH]c1n[nH]c(C=O)n1 + O=[C]C1COCC2CCCCC12 | 86.6
C-C: O=[C]Nc1n[nH]c(C=O)n1 + [CH]1COCC2CCCCC12 | 89.3
C-H: O=[C]c1nc(NC(=O)C2COCC3CCCCC32)n[nH]1 + [H] (hydrogen atom) | 94.7
N-H: O=Cc1nc([N]C(=O)C2COCC3CCCCC32)n[nH]1 + [H] (hydrogen atom) | 100.5
C-H: O=Cc1nc(NC(=O)[C]2COCC3CCCCC23)n[nH]1 + [H] (hydrogen atom) | 97.2
C-H: O=Cc1nc(NC(=O)C2[CH]OCC3CCCCC32)n[nH]1 + [H] (hydrogen atom) | 96.9
C-H: O=Cc1nc(NC(=O)C2CO[CH]C3CCCCC32)n[nH]1 + [H] (hydrogen atom) | 96.7
C-H: O=Cc1nc(NC(=O)C2COC[C]3CCCCC32)n[nH]1 + [H] (hydrogen atom) | 98.6
C-H: O=Cc1nc(NC(=O)C2COCC3[CH]CCCC32)n[nH]1 + [H] (hydrogen atom) | 99.5
C-H: O=Cc1nc(NC(=O)C2COCC3C[CH]CCC32)n[nH]1 + [H] (hydrogen atom) | 99.0
C-H: O=Cc1nc(NC(=O)C2COCC3CC[CH]CC32)n[nH]1 + [H] (hydrogen atom) | 99.1
C-H: O=Cc1nc(NC(=O)C2COCC3CCC[CH]C32)n[nH]1 + [H] (hydrogen atom) | 99.8
C-H: O=Cc1nc(NC(=O)C2COCC3CCCC[C]32)n[nH]1 + [H] (hydrogen atom) | 99.6
N-H: O=CC1=NC(NC(=O)C2COCC3CCCCC32)=N[N]1 + [H] (hydrogen atom) | 99.8

CC(C)(C)CNC(=O)NCC1CC1

C-C: [CH3] (methyl radical) + C[C](C)CNC(=O)NCC1CC1 | 88.4
C-C: C[C](C)C (tert-butyl radical) + [CH2]NC(=O)NCC1CC1 | 81.4
C-N: [CH2]C(C)(C)C + [NH]C(=O)NCC1CC1 | 91.5
C-N: CC(C)(C)C[NH] + O=[C]NCC1CC1 | 93.5
C-N: CC(C)(C)CN[C]=O + [NH]CC1CC1 | 93.6
C-N: CC(C)(C)CNC([NH])=O + [CH2]C1CC1 | 87.6
C-C: [CH2]NC(=O)NCC(C)(C)C + [CH]1CC1 | 92.6
C-H: [CH2]C(C)(C)CNC(=O)NCC1CC1 + [H] (hydrogen atom) | 102.4
C-H: CC(C)(C)[CH]NC(=O)NCC1CC1 + [H] (hydrogen atom) | 94.6
N-H: CC(C)(C)C[N]C(=O)NCC1CC1 + [H] (hydrogen atom) | 101.3
N-H: CC(C)(C)CNC(=O)[N]CC1CC1 + [H] (hydrogen atom) | 101.0
C-H: CC(C)(C)CNC(=O)N[CH]C1CC1 + [H] (hydrogen atom) | 92.0
C-H: CC(C)(C)CNC(=O)NC[C]1CC1 + [H] (hydrogen atom) | 106.5
C-H: CC(C)(C)CNC(=O)NCC1[CH]C1 + [H] (hydrogen atom) | 108.8

O=C(O)CF

C-O: O=[C]CF + [OH] (hydroxyl radical) | 108.6
C-C: O=[C]O + [CH2]F | 89.9
C-F: [CH2]C(=O)O + [F] (fluorine atom) | 104.0
O-H: [O]C(=O)CF + [H] (hydrogen atom) | 111.3
C-H: O=C(O)[CH]F + [H] (hydrogen atom) | 93.3

FC(F)c1cccnc1C(F)F

C-F: [F] (fluorine atom) + F[CH]c1cccnc1C(F)F | 105.2
C-C: F[CH]F + FC(F)c1[c]cccn1 | 104.2
C-C: FC(F)c1[c]nccc1 + F[CH]F | 98.9
C-F: F[CH]c1ncccc1C(F)F + [F] (fluorine atom) | 107.1
C-H: F[C](F)c1cccnc1C(F)F + [H] (hydrogen atom) | 94.5
C-H: FC(F)c1[c]ccnc1C(F)F + [H] (hydrogen atom) | 113.9
C-H: FC(F)c1c[c]cnc1C(F)F + [H] (hydrogen atom) | 114.0
C-H: FC(F)c1cc[c]nc1C(F)F + [H] (hydrogen atom) | 108.7
C-H: F[C](F)c1ncccc1C(F)F + [H] (hydrogen atom) | 95.1